Enthalpies of homolysis, computed (gas phase, 298.15 K, ±0.5 kcal/mol):

COC(=N)Cc1ccc(C#N)cc1:

bond	radicals formed	enthalpy of homolysis (kcal/mol)
C-O	methyl radical ([CH3]) + N#Cc1ccc(CC(=N)[O])cc1	79.4
C-C	CO[C]=N + [CH2]c1ccc(C#N)cc1	81.7
C-H	COC(=N)[CH]c1ccc(C#N)cc1 + hydrogen atom ([H])	87.1
C-C	[CH2]C(=N)OC + N#Cc1cc[c]cc1	97.6
N-H	COC(=[N])Cc1ccc(C#N)cc1 + hydrogen atom ([H])	99.1
C-O	methoxy radical (C[O]) + N#Cc1ccc(C[C]=N)cc1	99.3
C-H	[CH2]OC(=N)Cc1ccc(C#N)cc1 + hydrogen atom ([H])	99.4
C-H	COC(=N)Cc1[c]cc(C#N)cc1 + hydrogen atom ([H])	113.6
C-H	COC(=N)Cc1c[c]c(C#N)cc1 + hydrogen atom ([H])	114.6
C-C	COC(=N)Cc1cc[c]cc1 + [C]#N	133.6

COC(=N)Cc1ccncc1:

bond	radicals formed	enthalpy of homolysis (kcal/mol)
C-O	methyl radical ([CH3]) + N=C([O])Cc1ccncc1	79.4
C-C	CO[C]=N + [CH2]c1ccncc1	83.3
C-H	COC(=N)[CH]c1ccncc1 + hydrogen atom ([H])	88.2
C-C	[CH2]C(=N)OC + [c]1ccncc1	96.7
N-H	COC(=[N])Cc1ccncc1 + hydrogen atom ([H])	99.2
C-H	[CH2]OC(=N)Cc1ccncc1 + hydrogen atom ([H])	99.3
C-O	methoxy radical (C[O]) + N=[C]Cc1ccncc1	99.6
C-H	COC(=N)Cc1c[c]ncc1 + hydrogen atom ([H])	107.5
C-H	COC(=N)Cc1[c]cncc1 + hydrogen atom ([H])	113.5

COC(=O)C(=N)CC=O:

bond	radicals formed	enthalpy of homolysis (kcal/mol)
C-C	[CH2]C(=N)C(=O)OC + formyl radical ([CH]=O)	72.6
C-C	COC(=O)[C]=N + [CH2]C=O	84.2
C-H	COC(=O)C(=N)[CH]C=O + hydrogen atom ([H])	86.8
C-H	COC(=O)C(=N)C[C]=O + hydrogen atom ([H])	89.7
C-O	methyl radical ([CH3]) + N=C(CC=O)C([O])=O	89.8
C-C	CO[C]=O + N=[C]CC=O	90.1
N-H	COC(=O)C(=[N])CC=O + hydrogen atom ([H])	93.5
C-H	[CH2]OC(=O)C(=N)CC=O + hydrogen atom ([H])	99.9
C-O	methoxy radical (C[O]) + N=C([C]=O)CC=O	101.8

COC(=O)C(C)=N:

bond	radicals formed	enthalpy of homolysis (kcal/mol)
C-O	methyl radical ([CH3]) + CC(=N)C([O])=O	88.3
C-C	CO[C]=O + C[C]=N	89.5
C-H	[CH2]C(=N)C(=O)OC + hydrogen atom ([H])	92.0
C-C	COC(=O)[C]=N + methyl radical ([CH3])	92.6
N-H	COC(=O)C(C)=[N] + hydrogen atom ([H])	93.0
C-H	[CH2]OC(=O)C(C)=N + hydrogen atom ([H])	99.6
C-O	methoxy radical (C[O]) + CC(=N)[C]=O	100.8